Bond dissociation enthalpy by substituent (calculated, gas phase, 298.15 K, from a machine-learned potential, ±0.5 kcal/mol)

| substituent | molecule | product | bond dissociation enthalpy (kcal/mol) |
| --- | --- | --- | --- |
| H | C#CN1CCCCC1 | C#CN1C[CH]CCC1 + [H] | 100.4 |
| carbamoyl | C#CN1CCC(C(N)=O)CC1 | C#CN1C[CH]C(C(N)=O)CC1 + [H] | 100.6 |
| vinyl | C#CN1CCC(C=C)CC1 | C#CN1C[CH]C(C=C)CC1 + [H] | 100.8 |
| methyl | C#CN1CCC(C)CC1 | C#CN1C[CH]C(C)CC1 + [H] | 100.7 |
| aminomethyl | C#CN1CCC(CN)CC1 | C#CN1C[CH]C(CN)CC1 + [H] | 100.6 |
| formyl | C#CN1CCC(C=O)CC1 | C#CN1C[CH]C(C=O)CC1 + [H] | 101.4 |
| methoxycarbonyl | C#CN1CCC(C(=O)OC)CC1 | C#CN1C[CH]C(C(=O)OC)CC1 + [H] | 100.7 |
| cyano | C#CN1CCC(C#N)CC1 | C#CN1C[CH]C(C#N)CC1 + [H] | 102.1 |
| hydroxy | C#CN1CCC(O)CC1 | C#CN1C[CH]C(O)CC1 + [H] | 101.1 |
| trifluoromethyl | C#CN1CCC(C(F)(F)F)CC1 | C#CN1C[CH]C(C(F)(F)F)CC1 + [H] | 101.6 |
| methylthio | C#CN1CCC(SC)CC1 | C#CN1C[CH]C(SC)CC1 + [H] | 100.3 |
| acetyl | C#CN1CCC(C(C)=O)CC1 | C#CN1C[CH]C(C(C)=O)CC1 + [H] | 100.9 |
| mercapto | C#CN1CCC(S)CC1 | C#CN1C[CH]C(S)CC1 + [H] | 100.9 |
| ethynyl | C#CC1CCN(C#C)CC1 | C#CC1[CH]CN(C#C)CC1 + [H] | 101.9 |
| carboxy | C#CN1CCC(C(=O)O)CC1 | C#CN1C[CH]C(C(=O)O)CC1 + [H] | 101.2 |
| chloro | C#CN1CCC(Cl)CC1 | C#CN1C[CH]C(Cl)CC1 + [H] | 99.6 |
| phenyl | C#CN1CCC(c2ccccc2)CC1 | C#CN1C[CH]C(c2ccccc2)CC1 + [H] | 100.4 |
| amino | C#CN1CCC(N)CC1 | C#CN1C[CH]C(N)CC1 + [H] | 100.9 |
| nitro | C#CN1CCC([N+](=O)[O-])CC1 | C#CN1C[CH]C([N+](=O)[O-])CC1 + [H] | 100.8 |
| acetamido | C#CN1CCC(NC(C)=O)CC1 | C#CN1C[CH]C(NC(C)=O)CC1 + [H] | 95.5 |